**Conformers (computed, isolated molecules, atoms numbered as in the SMILES, hydrogens last, ±0.1 kcal/mol)**

**C=C[C@@H](NC(=O)c1ccccc1)N(C)C**

{"conformer": "1", "shape": "C1-C2-C3-N4 17°; C2-C3-N4-C5 -132°; C3-N4-C5-O6 1°; N4-C5-C7-C8 25°; C2-C3-N13-C14 169°", "relative_energy_kcal_per_mol": 0.00}
{"conformer": "2", "shape": "C1-C2-C3-N4 16°; C2-C3-N4-C5 -137°; C3-N4-C5-O6 2°; N4-C5-C7-C8 156°; C2-C3-N13-C14 -66°", "relative_energy_kcal_per_mol": 0.13}
{"conformer": "3", "shape": "C1-C2-C3-N4 -143°; C2-C3-N4-C5 -132°; C3-N4-C5-O6 1°; N4-C5-C7-C8 26°; C2-C3-N13-C14 -73°", "relative_energy_kcal_per_mol": 0.99}
{"conformer": "4", "shape": "C1-C2-C3-N4 -146°; C2-C3-N4-C5 -135°; C3-N4-C5-O6 2°; N4-C5-C7-C8 -21°; C2-C3-N13-C14 163°", "relative_energy_kcal_per_mol": 1.16}
{"conformer": "5", "shape": "C1-C2-C3-N4 108°; C2-C3-N4-C5 -100°; C3-N4-C5-O6 -3°; N4-C5-C7-C8 156°; C2-C3-N13-C14 52°", "relative_energy_kcal_per_mol": 1.81}

**C=CC/C=C/C=N/B(O)O**

{"conformer": "1", "shape": "C1-C2-C3-C4 117°; C2-C3-C4-C5 118°; C4-C5-C6-N7 -180°; C6-N7-B8-O9 -38°; N7-B8-O9-H19 -178°", "relative_energy_kcal_per_mol": 0.00}
{"conformer": "2", "shape": "C1-C2-C3-C4 118°; C2-C3-C4-C5 118°; C4-C5-C6-N7 -180°; C6-N7-B8-O9 -23°; N7-B8-O9-H19 -179°", "relative_energy_kcal_per_mol": 0.01}
{"conformer": "3", "shape": "C1-C2-C3-C4 121°; C2-C3-C4-C5 -122°; C4-C5-C6-N7 -179°; C6-N7-B8-O9 35°; N7-B8-O9-H19 178°", "relative_energy_kcal_per_mol": 0.39}
{"conformer": "4", "shape": "C1-C2-C3-C4 120°; C2-C3-C4-C5 -122°; C4-C5-C6-N7 179°; C6-N7-B8-O9 -173°; N7-B8-O9-H19 0°", "relative_energy_kcal_per_mol": 0.48}
{"conformer": "5", "shape": "C1-C2-C3-C4 -120°; C2-C3-C4-C5 122°; C4-C5-C6-N7 180°; C6-N7-B8-O9 -90°; N7-B8-O9-H19 -174°", "relative_energy_kcal_per_mol": 4.70}

**C=CC/C=C/C=N\B(O)O**

{"conformer": "1", "shape": "C1-C2-C3-C4 117°; C2-C3-C4-C5 120°; C4-C5-C6-N7 180°; C6-N7-B8-O9 -110°; N7-B8-O9-H19 0°", "relative_energy_kcal_per_mol": 0.00}
{"conformer": "2", "shape": "C1-C2-C3-C4 120°; C2-C3-C4-C5 -121°; C4-C5-C6-N7 -179°; C6-N7-B8-O9 110°; N7-B8-O9-H19 0°", "relative_energy_kcal_per_mol": 0.37}
{"conformer": "3", "shape": "C1-C2-C3-C4 -120°; C2-C3-C4-C5 123°; C4-C5-C6-N7 -177°; C6-N7-B8-O9 -73°; N7-B8-O9-H19 -172°", "relative_energy_kcal_per_mol": 0.44}

**O=C(C[C@@H]1CCC[C@@H]1S(=O)(=O)c1nnco1)C1CCCC1**

{"conformer": "1", "shape": "O1-C2-C3-C4 18°; C2-C3-C4-C5 178°; C7-C8-S9-O10 180°; C8-S9-C12-N13 13°; O1-C2-C17-C18 108°", "relative_energy_kcal_per_mol": 0.00}
{"conformer": "2", "shape": "O1-C2-C3-C4 20°; C2-C3-C4-C5 179°; C7-C8-S9-O10 -45°; C8-S9-C12-N13 16°; O1-C2-C17-C18 -4°", "relative_energy_kcal_per_mol": 0.57}
{"conformer": "3", "shape": "O1-C2-C3-C4 8°; C2-C3-C4-C5 -176°; C7-C8-S9-O10 -179°; C8-S9-C12-N13 12°; O1-C2-C17-C18 -102°", "relative_energy_kcal_per_mol": 1.30}
{"conformer": "4", "shape": "O1-C2-C3-C4 91°; C2-C3-C4-C5 -69°; C7-C8-S9-O10 -38°; C8-S9-C12-N13 8°; O1-C2-C17-C18 -12°", "relative_energy_kcal_per_mol": 1.96}

**O=C(C[C@@H]1CCC[C@H]1S(=O)(=O)c1nnco1)C1CCCC1**

{"conformer": "1", "shape": "O1-C2-C3-C4 27°; C2-C3-C4-C5 -164°; C7-C8-S9-O10 -57°; C8-S9-C12-N13 64°; O1-C2-C17-C18 15°", "relative_energy_kcal_per_mol": 0.00}
{"conformer": "2", "shape": "O1-C2-C3-C4 9°; C2-C3-C4-C5 62°; C7-C8-S9-O10 177°; C8-S9-C12-N13 -9°; O1-C2-C17-C18 27°", "relative_energy_kcal_per_mol": 0.83}
{"conformer": "3", "shape": "O1-C2-C3-C4 12°; C2-C3-C4-C5 63°; C7-C8-S9-O10 -65°; C8-S9-C12-N13 16°; O1-C2-C17-C18 16°", "relative_energy_kcal_per_mol": 0.83}
{"conformer": "4", "shape": "O1-C2-C3-C4 94°; C2-C3-C4-C5 -67°; C7-C8-S9-O10 42°; C8-S9-C12-N13 -9°; O1-C2-C17-C18 -22°", "relative_energy_kcal_per_mol": 2.04}

**C#CCCC(=O)/C=C(/O)COC**

{"conformer": "1", "shape": "C2-C3-C4-C5 179°; C3-C4-C5-O6 1°; C4-C5-C7-C8 179°; C7-C8-O9-H19 179°; C7-C8-C10-O11 -178°; hydrogen bond O9-H···O11 1.85 Å", "relative_energy_kcal_per_mol": 0.00}
{"conformer": "2", "shape": "C2-C3-C4-C5 -72°; C3-C4-C5-O6 -21°; C4-C5-C7-C8 179°; C7-C8-O9-H19 -180°; C7-C8-C10-O11 -180°; hydrogen bond O9-H···O11 1.85 Å", "relative_energy_kcal_per_mol": 0.78}
{"conformer": "3", "shape": "C2-C3-C4-C5 72°; C3-C4-C5-O6 19°; C4-C5-C7-C8 179°; C7-C8-O9-H19 179°; C7-C8-C10-O11 -177°; hydrogen bond O9-H···O11 1.85 Å", "relative_energy_kcal_per_mol": 0.79}
{"conformer": "4", "shape": "C2-C3-C4-C5 71°; C3-C4-C5-O6 20°; C4-C5-C7-C8 172°; C7-C8-O9-H19 177°; C7-C8-C10-O11 -161°; hydrogen bond O9-H···O11 1.92 Å", "relative_energy_kcal_per_mol": 1.54}